Electron affinities of radicals (computed, isolated molecules, 298.15 K, ±2 kJ/mol)

{"radical": "Cc1ccc(C2C=C[C](C#N)C=C2)cc1", "anion": "Cc1ccc(C2C=C[C-](C#N)C=C2)cc1", "electron_affinity_kj_per_mol": 177.5}
{"radical": "COC(=O)[CH]NC(=O)C[N+](=O)[O-]", "anion": "COC(=O)[CH-]NC(=O)C[N+](=O)[O-]", "electron_affinity_kj_per_mol": 213.2}
{"radical": "COC(=O)C[N]C(=O)C[N+](=O)[O-]", "anion": "COC(=O)C[N-]C(=O)C[N+](=O)[O-]", "electron_affinity_kj_per_mol": 346.5}